**Deprotonation enthalpies of NC(=O)c1nccc(Br)n1 (calculated, gas phase, 298.15 K, ±0.5 kcal/mol)**

| ion formed | atom | deprotonation enthalpy (kcal/mol) |
| --- | --- | --- |
| [NH-]C(=O)c1nccc(Br)n1 | N | 357.1 |